**Calculated conformers of C#C[C@H](CN)N(C)c1nncnc1C(=O)OC (isolated molecules, atoms numbered as in the SMILES, hydrogens last, from a machine-learned potential, ±0.004 eV)**

conformer	shape	relative energy (eV)
1	C2-C3-C4-N5 65°; C3-C4-N5-H22 -70°; C2-C3-N6-C7 43°; C3-N6-C8-N9 146°; N12-C13-C14-O15 117°	0.000
2	C2-C3-C4-N5 178°; C3-C4-N5-H22 176°; C2-C3-N6-C7 53°; C3-N6-C8-N9 127°; N12-C13-C14-O15 -79°	0.011
3	C2-C3-C4-N5 -61°; C3-C4-N5-H22 -65°; C2-C3-N6-C7 31°; C3-N6-C8-N9 -9°; N12-C13-C14-O15 127°	0.051
4	C2-C3-C4-N5 176°; C3-C4-N5-H22 162°; C2-C3-N6-C7 69°; C3-N6-C8-N9 -144°; N12-C13-C14-O15 55°	0.057
5	C2-C3-C4-N5 62°; C3-C4-N5-H22 -59°; C2-C3-N6-C7 46°; C3-N6-C8-N9 124°; N12-C13-C14-O15 -105°	0.061